**Calculated bond strengths (isolated molecules, 298.15 K, ±1.8 kJ/mol)**

CCSCN:

bond,radicals formed,bond dissociation enthalpy (kJ/mol)
C-C,[CH3] + [CH2]SCN,342
C-S,[CH2]C + NC[S],306
C-S,CC[S] + [CH2]N,283
C-N,[CH2]SCC + [NH2],332
C-H,[CH2]CSCN + [H],420
C-H,C[CH]SCN + [H],386
C-H,CCS[CH]N + [H],374
N-H,CCSC[NH] + [H],419

CCSCNC(C)=O:

bond,radicals formed,bond dissociation enthalpy (kJ/mol)
C-C,[CH3] + [CH2]SCNC(C)=O,349
C-S,[CH2]C + CC(=O)NC[S],315
C-S,CC[S] + [CH2]NC(C)=O,287
C-N,[CH2]SCC + CC([NH])=O,374
C-N,CCSC[NH] + C[C]=O,405
C-C,CCSCN[C]=O + [CH3],371
C-H,[CH2]CSCNC(C)=O + [H],419
C-H,C[CH]SCNC(C)=O + [H],395
C-H,CCS[CH]NC(C)=O + [H],383
N-H,CCSC[N]C(C)=O + [H],449
C-H,[CH2]C(=O)NCSCC + [H],411

CCSCO:

bond,radicals formed,bond dissociation enthalpy (kJ/mol)
C-C,[CH3] + [CH2]SCO,349
C-S,[CH2]C + OC[S],309
C-S,CC[S] + [CH2]O,302
C-O,[CH2]SCC + [OH],368
C-H,[CH2]CSCO + [H],420
C-H,C[CH]SCO + [H],392
C-H,CCS[CH]O + [H],386
O-H,CCSC[O] + [H],436

CCSCOC:

bond,radicals formed,bond dissociation enthalpy (kJ/mol)
C-C,[CH3] + [CH2]SCOC,347
C-S,[CH2]C + COC[S],308
C-S,CC[S] + [CH2]OC,299
C-O,[CH2]SCC + C[O],331
C-O,CCSC[O] + [CH3],345
C-H,[CH2]CSCOC + [H],420
C-H,C[CH]SCOC + [H],393
C-H,CCS[CH]OC + [H],388
C-H,[CH2]OCSCC + [H],405

CCSCOC(C)=O:

bond,radicals formed,bond dissociation enthalpy (kJ/mol)
C-C,[CH3] + [CH2]SCOC(C)=O,345
C-S,[CH2]C + CC(=O)OC[S],303
C-S,CC[S] + [CH2]OC(C)=O,300
C-O,[CH2]SCC + CC([O])=O,333
C-O,CCSC[O] + C[C]=O,402
C-C,CCSCO[C]=O + [CH3],391
C-H,[CH2]CSCOC(C)=O + [H],420
C-H,C[CH]SCOC(C)=O + [H],388
C-H,CCS[CH]OC(C)=O + [H],390
C-H,[CH2]C(=O)OCSCC + [H],412

CCSCS:

bond,radicals formed,bond dissociation enthalpy (kJ/mol)
C-C,[CH3] + [CH2]SCS,349
C-S,[CH2]C + [S]CS,310
C-S,CC[S] + [CH2]S,282
C-S,[CH2]SCC + [SH],281
C-H,[CH2]CSCS + [H],425
C-H,C[CH]SCS + [H],394
C-H,CCS[CH]S + [H],377
S-H,CCSC[S] + [H],362

CCSCS(C)(=O)=O:

bond,radicals formed,bond dissociation enthalpy (kJ/mol)
C-C,[CH3] + [CH2]SCS(C)(=O)=O,354
C-S,[CH2]C + CS(=O)(=O)C[S],319
C-S,CC[S] + [CH2]S(C)(=O)=O,322
C-S,[CH2]SCC + C[S](=O)=O,271
C-S,CCSC[S](=O)=O + [CH3],302
C-H,[CH2]CSCS(C)(=O)=O + [H],419
C-H,C[CH]SCS(C)(=O)=O + [H],395
C-H,CCS[CH]S(C)(=O)=O + [H],389
C-H,[CH2]S(=O)(=O)CSCC + [H],438

CCSCSC:

bond,radicals formed,bond dissociation enthalpy (kJ/mol)
C-C,[CH3] + [CH2]SCSC,348
C-S,[CH2]C + CSC[S],309
C-S,CC[S] + [CH2]SC,281
C-S,[CH2]SCC + C[S],278
C-S,CCSC[S] + [CH3],310
C-H,[CH2]CSCSC + [H],420
C-H,C[CH]SCSC + [H],392
C-H,CCS[CH]SC + [H],376
C-H,[CH2]SCSCC + [H],395